A relaxed molecule: calculated positions (Å); atoms in no particular order

atom x y z
C1 1.833 -1.195 -2.875
H2 -0.450 0.162 -1.750
C3 -0.429 -0.071 0.413
C4 -0.400 2.527 -0.037
C5 -0.721 -2.451 1.189
H6 0.411 3.866 1.491
S7 1.766 -0.407 -1.261
H8 -1.735 -2.409 1.598
C9 -0.507 3.319 1.286
H10 -1.179 -3.774 -0.528
H11 1.111 -0.719 -3.538
H12 -1.389 2.342 -0.464
O13 2.076 1.022 -1.520
C14 -0.539 1.972 2.041
C15 -0.053 -0.530 -1.002
H16 1.656 -2.264 -2.790
H17 2.842 -1.007 -3.234
C18 0.075 1.309 0.786
H19 -0.646 -2.245 -2.280
H20 1.164 1.321 0.851
H21 -0.220 -3.263 1.719
H22 -0.213 -0.767 2.440
H23 1.075 -1.271 1.360
H24 0.003 1.898 2.982
C25 -0.006 -1.128 1.431
H26 0.270 2.890 -0.810
H27 -1.565 1.630 2.193
C28 -0.526 -1.930 -1.252
H29 -1.527 -0.022 0.415
H30 -1.355 3.989 1.412
C31 -0.817 -2.787 -0.268

SMILES: C[S@@](=O)[C@H]1C=CCC[C@H]1C1CCC1